Conformers (computed, gas phase, atoms numbered as in the SMILES, hydrogens last, ±0.4 kJ/mol)

N#COC(=O)[C@@H]1NNC[C@@H]1O[C@H]1CCOC1

| conformer | shape | ΔE (kJ/mol) |
| --- | --- | --- |
| 1 | C2-O3-C4-O5 9°; O3-C4-C6-N7 -162°; C9-C10-O11-C12 84°; C10-O11-C12-C13 162° | 0.0 |
| 2 | C2-O3-C4-O5 -7°; O3-C4-C6-N7 20°; C9-C10-O11-C12 102°; C10-O11-C12-C13 -175° | 0.1 |
| 3 | C2-O3-C4-O5 5°; O3-C4-C6-N7 -174°; C9-C10-O11-C12 72°; C10-O11-C12-C13 134° | 1.6 |
| 4 | C2-O3-C4-O5 12°; O3-C4-C6-N7 -166°; C9-C10-O11-C12 92°; C10-O11-C12-C13 159° | 4.4 |
| 5 | C2-O3-C4-O5 -6°; O3-C4-C6-N7 23°; C9-C10-O11-C12 145°; C10-O11-C12-C13 154° | 6.2 |

N#COC(=O)[C@@H]1NNC[C@H]1O[C@@H]1CCOC1

| conformer | shape | ΔE (kJ/mol) |
| --- | --- | --- |
| 1 | C2-O3-C4-O5 2°; O3-C4-C6-N7 -163°; C9-C10-O11-C12 -171°; C10-O11-C12-C13 -175° | 0.0 |
| 2 | C2-O3-C4-O5 2°; O3-C4-C6-N7 -165°; C9-C10-O11-C12 -85°; C10-O11-C12-C13 -73° | 1.5 |
| 3 | C2-O3-C4-O5 8°; O3-C4-C6-N7 -112°; C9-C10-O11-C12 -155°; C10-O11-C12-C13 51° | 2.8 |
| 4 | C2-O3-C4-O5 2°; O3-C4-C6-N7 -165°; C9-C10-O11-C12 -74°; C10-O11-C12-C13 -149°; hydrogen bond N7-H···O5 2.30 Å | 5.2 |
| 5 | C2-O3-C4-O5 4°; O3-C4-C6-N7 -161°; C9-C10-O11-C12 -133°; C10-O11-C12-C13 62° | 6.1 |

N#COC(=O)[C@@H]1NNC[C@H]1O[C@H]1CCOC1

| conformer | shape | ΔE (kJ/mol) |
| --- | --- | --- |
| 1 | C2-O3-C4-O5 0°; O3-C4-C6-N7 43°; C9-C10-O11-C12 -171°; C10-O11-C12-C13 81° | 0.0 |
| 2 | C2-O3-C4-O5 -2°; O3-C4-C6-N7 -94°; C9-C10-O11-C12 -91°; C10-O11-C12-C13 74° | 3.6 |
| 3 | C2-O3-C4-O5 -1°; O3-C4-C6-N7 -46°; C9-C10-O11-C12 -87°; C10-O11-C12-C13 169° | 5.2 |
| 4 | C2-O3-C4-O5 2°; O3-C4-C6-N7 -164°; C9-C10-O11-C12 54°; C10-O11-C12-C13 155°; hydrogen bond N7-H···O5 2.29 Å | 8.7 |
| 5 | C2-O3-C4-O5 1°; O3-C4-C6-N7 179°; C9-C10-O11-C12 -81°; C10-O11-C12-C13 169° | 12.8 |

N#COC(=O)N1CC[C@@H]2O[C@@](C#N)(C=O)C[C@@H]2C1

| conformer | shape | ΔE (kJ/mol) |
| --- | --- | --- |
| 1 | C2-O3-C4-O5 0°; O3-C4-N6-C7 13°; O10-C11-C14-O15 111° | 0.0 |
| 2 | C2-O3-C4-O5 0°; O3-C4-N6-C7 -172°; O10-C11-C14-O15 111° | 0.2 |
| 3 | C2-O3-C4-O5 0°; O3-C4-N6-C7 -9°; O10-C11-C14-O15 129° | 5.9 |
| 4 | C2-O3-C4-O5 0°; O3-C4-N6-C7 175°; O10-C11-C14-O15 128° | 6.7 |

N#COC(=O)N1CC[C@@H]2O[C@](C#N)(C=O)C[C@@H]2C1

| conformer | shape | ΔE (kJ/mol) |
| --- | --- | --- |
| 1 | C2-O3-C4-O5 1°; O3-C4-N6-C7 14°; O10-C11-C14-O15 -126° | 0.0 |
| 2 | C2-O3-C4-O5 1°; O3-C4-N6-C7 -173°; O10-C11-C14-O15 -125° | 0.1 |
| 3 | C2-O3-C4-O5 0°; O3-C4-N6-C7 -2°; O10-C11-C14-O15 -135° | 7.0 |
| 4 | C2-O3-C4-O5 1°; O3-C4-N6-C7 -10°; O10-C11-C14-O15 -112° | 7.7 |

N#COC(=O)N1CC[C@@H]2O[C@](C#N)(C=O)C[C@H]2C1

| conformer | shape | ΔE (kJ/mol) |
| --- | --- | --- |
| 1 | C2-O3-C4-O5 0°; O3-C4-N6-C7 -5°; O10-C11-C14-O15 -133° | 0.0 |
| 2 | C2-O3-C4-O5 1°; O3-C4-N6-C7 -1°; O10-C11-C14-O15 -132° | 0.1 |
| 3 | C2-O3-C4-O5 0°; O3-C4-N6-C7 180°; O10-C11-C14-O15 -130° | 0.2 |
| 4 | C2-O3-C4-O5 1°; O3-C4-N6-C7 175°; O10-C11-C14-O15 -133° | 0.2 |